Heats of reaction, calculated (isolated molecules, 298.15 K, from a machine-learned potential, ±0.03 eV)

reaction: type, ΔH (eV)
- CC(=O)OC1=CCCC1 + ClCl → CC(=O)OC1=CCC(Cl)C1 + Cl: chlorination of a saturated carbon, -1.321
- CC(=O)OC1=CCCC1 + O → CC(=O)OC1CCCC1O: addition of water to the C=C bond, -0.577
- CC(=O)OC1=CCCC1 + ClCl → O=C(CCl)OC1=CCCC1 + Cl: chlorination of a saturated carbon, -0.990
- CC(=O)OC1=CCCC1 + Cl → CC(=O)OC1(Cl)CCCC1: addition of hydrogen chloride to the C=C bond, -0.659
- CC(=O)OC1C=CCC1 + Br → CC(=O)OC1CCC(Br)C1: addition of hydrogen bromide to the C=C bond, -0.705
- CC(=O)OC1C=CCC1 + O → CC(=O)OC1CCCC1O: addition of water to the C=C bond, -0.479
- CC(=O)OC1C=CCC1 + O → CC(=O)O + OC1C=CCC1: hydrolysis of the C(=O)-O bond, 0.180
- CC(=O)OC1C=CCC1 + [H][H] → CC(=O)OC1CCCC1: hydrogenation of the C=C bond, -1.176
- CC(C)C1C=CCC1 + [H][H] → CC(C)C1CCCC1: hydrogenation of the C=C bond, -1.147
- CC(C)C1C=CCC1 + Br → CC(C)C1CCCC1Br: addition of hydrogen bromide to the C=C bond, -0.744
- CC(C)C1C=CCC1 + ClCl → CC(C)(Cl)C1C=CCC1 + Cl: chlorination of a saturated carbon, -1.459
- CC(C)C1C=CCC1 + Cl → CC(C)C1CCCC1Cl: addition of hydrogen chloride to the C=C bond, -0.655
- CC1=CCCC1 + Br → CC1(Br)CCCC1: addition of hydrogen bromide to the C=C bond, -0.717
- CC1=CCCC1 + ClCl → CC1=CCCC1Cl + Cl: chlorination of a saturated carbon, -1.397
- CC1=CCCC1 + BrBr → CC1(Br)CCCC1Br: addition of bromine to the C=C bond, -1.256
- CC1=CCCC1 + Br → CC1CCCC1Br: addition of hydrogen bromide to the C=C bond, -0.628